# Isomers, calculated (isolated molecules, 298.15 K, machine-learned potential, ±0.3 kcal/mol)

## C5H4N2O4

isomer,relative enthalpy (kcal/mol)
C#CCC(=O)O/N=C/[N+](=O)[O-],0.0
C#CCC(=O)O/N=C\[N+](=O)[O-],1.4

## C10H18F3NO3

isomer,relative enthalpy (kcal/mol)
CO[C@@H]1CCO[C@H]([C@H](OC(C)C)C(F)(F)F)N1,0.0
CO[C@@H]1CCO[C@H]([C@@H](OC(C)C)C(F)(F)F)N1,1.6
CO[C@@H]1CCO[C@@H]([C@@H](OC(C)C)C(F)(F)F)N1,1.9
CO[C@@H]1CCO[C@@H]([C@H](OC(C)C)C(F)(F)F)N1,2.1

## C12H17NO3Si

isomer,relative enthalpy (kcal/mol)
C[Si](C)(C)CC(=O)O/N=C\Oc1ccccc1,0.0
C[Si](C)(C)CC(=O)O/N=C/Oc1ccccc1,0.3

## C13H10N2

isomer,relative enthalpy (kcal/mol)
N#C/C=C\[C@@H]1C[C@@H]1c1ccc(C#N)cc1,0.0
N#C/C=C\[C@@H]1C[C@H]1c1ccc(C#N)cc1,0.1
N#C/C=C/[C@@H]1C[C@H]1c1ccc(C#N)cc1,0.7
N#C/C=C/[C@@H]1C[C@@H]1c1ccc(C#N)cc1,0.9